Reaction energies, computed (gas phase, 298.15 K, machine-learned potential, ±0.8 kcal/mol):

reaction: reaction enthalpy (kcal/mol); Gibbs energy of reaction (kcal/mol)
- COc1cc(CN)nc([N+](=O)[O-])n1 + 3 [H][H] → COc1cc(CN)nc(N)n1 + 2 O: -124.8; -121.3
- COc1cc(CN)nc([N+](=O)[O-])n1 + ClCl → NCc1cc(OCCl)nc([N+](=O)[O-])n1 + Cl: -27.7; -26.9
- CC(C)(C)COCF + ClCl → CC(C)(CCl)COCF + Cl: -29.3; -28.6
- CC(C)(C)COCF + ClCl → CC(C)(C)COC(F)Cl + Cl: -32.0; -31.2
- Cc1ccc(-c2cccnc2C(=O)O)cc1 + ClCl → Cc1ccc(-c2cc(Cl)cnc2C(=O)O)cc1 + Cl: -27.4; -27.0
- Cc1ccc(-c2cccnc2C(=O)O)cc1 + CN → CNC(=O)c1ncccc1-c1ccc(C)cc1 + O: -8.5; -8.2